A relaxed molecule: calculated positions (Å); atoms in the order of the SMILES, hydrogens last

Positions:
C1 4.154 -2.056 0.268
C2 2.850 -1.410 0.178
C3 1.768 -0.874 0.104
C4 0.488 -0.240 0.024
C5 -0.687 -0.990 0.141
C6 -1.926 -0.371 0.059
C7 -2.034 1.005 -0.139
C8 -3.378 1.673 -0.199
C9 -0.859 1.747 -0.256
C10 0.385 1.139 -0.176
H11 4.853 -1.438 0.828
H12 4.570 -2.227 -0.724
H13 4.073 -3.018 0.771
H14 -0.619 -2.057 0.292
H15 -2.825 -0.967 0.148
H16 -4.131 1.002 -0.611
H17 -3.343 2.568 -0.816
H18 -3.709 1.970 0.797
H19 -0.919 2.816 -0.415
H20 1.287 1.727 -0.272

Bonds of each atom but hydrogen, with their lengths:
C1: C2 1.458, H11 1.088, H12 1.089, H13 1.089
C2: C1 1.458, C3 1.210
C3: C2 1.210, C4 1.431
C4: C3 1.431, C5 1.399, C10 1.397
C5: C4 1.399, C6 1.387, H14 1.080
C6: C5 1.387, C7 1.394, H15 1.082
C7: C6 1.394, C8 1.502, C9 1.395
C8: C7 1.502, H16 1.089, H17 1.088, H18 1.091
C9: C7 1.395, C10 1.387, H19 1.082
C10: C4 1.397, C9 1.387, H20 1.081

Triple bond: C2#C3
Aromatic bonds: C4:C5, C4:C10, C5:C6, C6:C7, C7:C9, C9:C10

SMILES: CC#Cc1ccc(C)cc1